# Computed conformers (isolated molecules, atoms numbered as in the SMILES, hydrogens last, machine-learned potential, ±0.1 kcal/mol)

## C=CCCN=C=N

conformer	shape	ΔE (kcal/mol)
1	C1-C2-C3-C4 -114°; C2-C3-C4-N5 67°; C3-C4-N5-C6 -85°	0.00
2	C1-C2-C3-C4 -117°; C2-C3-C4-N5 -64°; C3-C4-N5-C6 118°	0.60
3	C1-C2-C3-C4 -116°; C2-C3-C4-N5 -179°; C3-C4-N5-C6 122°	0.86
4	C1-C2-C3-C4 -116°; C2-C3-C4-N5 -177°; C3-C4-N5-C6 180°	1.21
5	C1-C2-C3-C4 0°; C2-C3-C4-N5 180°; C3-C4-N5-C6 173°	1.60

## CC(=O)CCN=C=N

conformer	shape	ΔE (kcal/mol)
1	C1-C2-C4-C5 168°; C2-C4-C5-N6 -68°; C4-C5-N6-C7 108°	0.00
2	C1-C2-C4-C5 162°; C2-C4-C5-N6 -71°; C4-C5-N6-C7 106°	1.05
3	C1-C2-C4-C5 -176°; C2-C4-C5-N6 179°; C4-C5-N6-C7 178°	1.52
4	C1-C2-C4-C5 -58°; C2-C4-C5-N6 -54°; C4-C5-N6-C7 -37°	1.68

## COC(=O)CN=C=N

conformer	shape	ΔE (kcal/mol)
1	C1-O2-C3-O4 0°; O2-C3-C5-N6 173°; C3-C5-N6-C7 43°	0.00
2	C1-O2-C3-O4 0°; O2-C3-C5-N6 24°; C3-C5-N6-C7 -59°	1.90
3	C1-O2-C3-O4 179°; O2-C3-C5-N6 -174°; C3-C5-N6-C7 -40°	7.71

## COc1ccc(CN=C=N)cc1

conformer	shape	ΔE (kcal/mol)
1	C1-O2-C3-C4 179°; C5-C6-C7-N8 -102°; C6-C7-N8-C9 -10°	0.00
2	C1-O2-C3-C4 1°; C5-C6-C7-N8 -104°; C6-C7-N8-C9 -11°	0.04
3	C1-O2-C3-C4 1°; C5-C6-C7-N8 -73°; C6-C7-N8-C9 -103°	1.30
4	C1-O2-C3-C4 0°; C5-C6-C7-N8 -150°; C6-C7-N8-C9 -165°	1.56